Reaction enthalpies from bond strengths, calculated (isolated molecules, 298.15 K, bond dissociation enthalpies in kJ/mol, from a machine-learned potential, ±2 kJ/mol)

CCCN=CCC(C)(C)C + CCl → CC(C)(C)C + CCCN=CCCl: ΔH -2 kJ/mol
  broken: C-C in CCCN=CCC(C)(C)C 316, C-Cl in CCl 350
  formed: C-C in CC(C)(C)C 366, C-Cl in CCCN=CCCl 302